Calculated positions (pm), relaxed positions (pm), forces (nN, ±0.014) and work on the way back, half of force times distance (zJ), distorted molecules. Atoms in the order of the SMILES, hydrogens last

C[S@@](=O)CC=C=Cc1ccc(N)cc1

atom,x (pm),y (pm),z (pm),x0 (pm),y0 (pm),z0 (pm),Fx (nN),Fy (nN),Fz (nN),work (zJ)
C1,284.4,-174.4,-18.9,279.4,-175.1,-26.2,-3.751,4.623,-3.817,22
S2,426.5,-76.6,-82.8,421.3,-78.7,-78.9,-2.257,2.221,9.114,21
O3,437.3,-103.2,-219.6,434.6,-100.0,-225.0,0.476,-1.558,-8.202,19
C4,342.4,92.7,-58.0,347.1,86.0,-57.1,3.109,-1.910,2.185,15
C5,223.2,110.6,-141.0,225.3,106.0,-141.7,5.346,-2.493,-5.064,13
C6,111.0,146.5,-98.3,110.4,145.4,-92.9,-3.188,0.733,1.285,4
C7,-0.1,184.2,-46.6,-3.5,187.4,-42.5,-3.337,1.460,2.245,13
C8,-107.4,101.3,13.3,-111.5,102.2,8.7,-0.578,2.721,-1.038,5
C9,-106.0,-34.8,5.5,-104.6,-37.4,6.3,0.465,-4.152,-0.811,5
C10,-212.0,-112.6,51.5,-207.9,-115.2,55.2,4.198,2.149,-0.385,5
C11,-317.2,-54.8,114.0,-323.0,-55.7,108.2,-6.676,-5.315,0.785,19
N12,-426.3,-136.7,163.4,-424.6,-134.2,162.8,-0.137,-2.494,-1.223,-3
C13,-337.9,75.1,113.3,-330.7,83.5,111.1,6.297,10.796,-2.216,70
C14,-222.8,162.3,61.3,-226.4,160.7,62.0,-3.136,-8.472,2.020,13
H15,312.9,-273.4,-34.2,309.1,-279.6,-31.6,0.383,-2.767,0.488,8
H16,194.8,-148.6,-96.7,197.3,-155.6,-94.7,3.308,-1.124,2.780,11
H17,249.3,-141.1,79.5,252.8,-148.5,76.0,0.735,-0.727,-0.198,4
H18,327.2,93.2,54.5,326.8,99.8,49.0,0.104,0.663,-2.199,8
H19,431.6,151.8,-87.6,427.4,153.6,-87.1,-1.337,0.409,0.392,3
H20,237.8,82.6,-250.4,236.2,86.2,-247.8,-0.330,0.755,2.111,4
H21,-23.0,289.9,-37.3,-20.2,294.5,-37.9,0.393,0.204,-0.438,1
H22,-21.6,-86.2,-44.9,-16.8,-85.3,-35.3,-0.884,0.657,0.771,2
H23,-201.6,-215.1,54.4,-200.2,-223.2,52.7,0.103,-3.318,-0.410,14
H24,-515.0,-83.9,163.7,-514.9,-89.9,164.2,1.340,-1.246,-0.160,4
H25,-438.0,-236.1,119.8,-430.1,-227.2,124.9,0.626,4.552,1.539,27
H26,-417.0,138.8,149.8,-418.6,131.4,152.4,-0.804,-1.269,0.348,6
H27,-232.3,262.6,69.1,-234.5,268.7,64.9,-0.470,4.901,0.095,15

Sum of the work: 330 zJ. Energy above the relaxed shape: 338 zJ

O=C(Cc1ccco1)O/N=C\[N+](=O)[O-]

atom,x (pm),y (pm),z (pm),x0 (pm),y0 (pm),z0 (pm),Fx (nN),Fy (nN),Fz (nN),work (zJ)
O1,89.4,-88.4,-293.6,89.4,-88.4,-293.6,-5.113,2.143,7.717,0
C2,22.5,-53.6,-186.8,28.6,-56.7,-196.5,8.230,-2.896,-11.902,87
C3,-87.3,-130.8,-133.5,-87.3,-130.8,-133.5,-1.900,-0.534,1.650,0
C4,-87.2,-127.3,14.8,-87.2,-127.3,14.8,-0.454,-0.239,0.508,0
C5,-167.8,-69.1,106.8,-167.8,-69.1,106.8,0.036,-0.011,-0.002,0
C6,-110.0,-97.9,234.6,-110.0,-97.9,234.6,0.021,-0.004,0.025,0
C7,1.1,-171.1,209.8,1.1,-171.1,209.8,-0.047,0.032,-0.067,0
O8,16.8,-190.5,75.9,16.8,-190.5,75.9,-0.017,0.032,-0.011,0
O9,51.6,58.6,-123.6,51.6,58.6,-123.6,-0.815,1.827,2.563,0
N10,154.4,135.6,-177.0,154.4,135.6,-177.0,0.241,-0.299,-0.574,0
C11,177.3,235.5,-102.6,177.3,235.5,-102.6,-0.292,-0.197,0.191,0
N12,105.6,262.3,23.2,105.6,262.3,23.2,0.013,0.055,0.079,0
O13,170.5,244.2,124.9,170.5,244.2,124.9,-0.017,-0.019,-0.056,0
O14,-9.3,301.5,15.3,-9.3,301.5,15.3,0.015,0.003,-0.024,0
H15,-83.8,-232.5,-172.1,-83.8,-232.5,-172.1,0.280,0.238,-0.137,0
H16,-178.9,-83.9,-169.4,-178.9,-83.9,-169.4,-0.212,-0.079,0.081,0
H17,-256.3,-11.5,86.1,-256.3,-11.5,86.1,-0.018,-0.004,0.005,0
H18,-146.2,-67.9,331.3,-146.2,-67.9,331.3,0.001,0.004,0.007,0
H19,76.1,-215.3,272.6,76.1,-215.3,272.6,0.027,-0.024,0.016,0
H20,255.5,305.4,-127.0,255.5,305.4,-127.0,0.018,-0.029,-0.067,0

Sum of the work: 87 zJ. Energy above the relaxed shape: 96 zJ